Computed enthalpies of isomers (isolated molecules, 298.15 K):

C5H10FN (±0.17 kcal/mol):

isomer: relative enthalpy (kcal/mol)
- C/C(F)=C/N(C)C: 0.0
- C/C(F)=C\N(C)C: 0.1

C8H16F3N3O2 (±0.3 kcal/mol):

- CN(C)[C@@H]1NC[C@@](CO)(OC(F)(F)F)CN1: 0.0
- CN(C)[C@@H]1NC[C@](CO)(OC(F)(F)F)CN1: 1.0

C9H6F2N4S (±0.3 kcal/mol):

- FC(F)(/N=C\c1cnccn1)c1ccns1: 7.8
- FC(F)(/N=C/c1cnccn1)c1ccns1: 0.0

C7H15N3 (±0.2 kcal/mol):

- CN[C@H]1CCN[C@@H]2N[C@H]2C1: 14.9
- CN[C@H]1CCN[C@H]2N[C@H]2C1: 0.0
- CN[C@H]1CCN[C@@H]2N[C@@H]2C1: 0.1
- CN[C@H]1CCN[C@H]2N[C@@H]2C1: 15.5

C11H17N3OS2 (±0.3 kcal/mol):

- CN[C@]1(SC)C[C@@H]1/C=N/c1nc(CCO)cs1: 0.0
- CN[C@]1(SC)C[C@@H]1/C=N\c1nc(CCO)cs1: 2.4
- CN[C@]1(SC)C[C@H]1/C=N\c1nc(CCO)cs1: 2.7
- CN[C@]1(SC)C[C@H]1/C=N/c1nc(CCO)cs1: 0.5

C6H5F3 (±0.4 kcal/mol):

- CC#C/C=C/C(F)(F)F: 27.8
- C=CC#CCC(F)(F)F: 29.4
- C#CC/C=C/C(F)(F)F: 33.1
- C=CC=C=CC(F)(F)F: 30.4
- FC(F)(F)C1C=CC=C1: 0.0
- C=C[C@H]1C=C1C(F)(F)F: 54.4
- C#C/C=C\CC(F)(F)F: 28.5